Computed bond dissociation enthalpy by substituent (gas phase, 298.15 K, from a machine-learned potential, ±2 kJ/mol):

substituent: molecule, product, bond dissociation enthalpy (kJ/mol)
phenyl: CC(=O)N1CCN(c2ccccc2)CC1, CC(=O)N1C[CH]N(c2ccccc2)CC1 + [H], 382
isopropyl: CC(=O)N1CCN(C(C)C)CC1, CC(=O)N1C[CH]N(C(C)C)CC1 + [H], 383
vinyl: C=CN1CCN(C(C)=O)CC1, C=CN1[CH]CN(C(C)=O)CC1 + [H], 388
ethyl: CCN1CCN(C(C)=O)CC1, CCN1[CH]CN(C(C)=O)CC1 + [H], 388
carbamoyl: CC(=O)N1CCN(C(N)=O)CC1, CC(=O)N1C[CH]N(C(N)=O)CC1 + [H], 391
benzyl: CC(=O)N1CCN(Cc2ccccc2)CC1, CC(=O)N1C[CH]N(Cc2ccccc2)CC1 + [H], 391
methylthio: CSN1CCN(C(C)=O)CC1, CSN1[CH]CN(C(C)=O)CC1 + [H], 391
hydroxymethyl: CC(=O)N1CCN(CO)CC1, CC(=O)N1C[CH]N(CO)CC1 + [H], 392
acetyl: CC(=O)N1CCN(C(C)=O)CC1, CC(=O)N1[CH]CN(C(C)=O)CC1 + [H], 394
tert-butyl: CC(=O)N1CCN(C(C)(C)C)CC1, CC(=O)N1C[CH]N(C(C)(C)C)CC1 + [H], 394
methoxycarbonyl: COC(=O)N1CCN(C(C)=O)CC1, COC(=O)N1[CH]CN(C(C)=O)CC1 + [H], 394
mercapto: CC(=O)N1CCN(S)CC1, CC(=O)N1C[CH]N(S)CC1 + [H], 395
formyl: CC(=O)N1CCN(C=O)CC1, CC(=O)N1C[CH]N(C=O)CC1 + [H], 395
nitro: CC(=O)N1CCN([N+](=O)[O-])CC1, CC(=O)N1C[CH]N([N+](=O)[O-])CC1 + [H], 396
carboxy: CC(=O)N1CCN(C(=O)O)CC1, CC(=O)N1C[CH]N(C(=O)O)CC1 + [H], 397
methoxy: CON1CCN(C(C)=O)CC1, CON1[CH]CN(C(C)=O)CC1 + [H], 401
hydroxy: CC(=O)N1CCN(O)CC1, CC(=O)N1C[CH]N(O)CC1 + [H], 402
acetoxy: CC(=O)ON1CCN(C(C)=O)CC1, CC(=O)ON1[CH]CN(C(C)=O)CC1 + [H], 405
fluoro: CC(=O)N1CCN(F)CC1, CC(=O)N1C[CH]N(F)CC1 + [H], 406
methylsulfonyl: CC(=O)N1CCN(S(C)(=O)=O)CC1, CC(=O)N1C[CH]N(S(C)(=O)=O)CC1 + [H], 407

2-thienyl: (2-thienyl)cyclohexane (c1csc(C2CCCCC2)c1), c1csc([C]2CCCCC2)c1 + [H], 351
isopropenyl: isopropenylcyclohexane (C=C(C)C1CCCCC1), C=C(C)[C]1CCCCC1 + [H], 359
formyl: formylcyclohexane (O=CC1CCCCC1), O=C[C]1CCCCC1 + [H], 362
4-nitrophenyl: (4-nitrophenyl)cyclohexane (O=[N+]([O-])c1ccc(C2CCCCC2)cc1), O=[N+]([O-])c1ccc([C]2CCCCC2)cc1 + [H], 364
ethynyl: ethynylcyclohexane (C#CC1CCCCC1), C#C[C]1CCCCC1 + [H], 365
4-methoxyphenyl: (4-methoxyphenyl)cyclohexane (COc1ccc(C2CCCCC2)cc1), COc1ccc([C]2CCCCC2)cc1 + [H], 370
acetyl: acetylcyclohexane (CC(=O)C1CCCCC1), CC(=O)[C]1CCCCC1 + [H], 370
carboxy: carboxycyclohexane (O=C(O)C1CCCCC1), O=C(O)[C]1CCCCC1 + [H], 379
amino: aminocyclohexane (NC1CCCCC1), N[C]1CCCCC1 + [H], 381
4-pyridyl: (4-pyridyl)cyclohexane (c1cc(C2CCCCC2)ccn1), c1cc([C]2CCCCC2)ccn1 + [H], 382
dimethylphosphino: dimethylphosphinocyclohexane (CP(C)C1CCCCC1), CP(C)[C]1CCCCC1 + [H], 394
trimethylsilyl: trimethylsilylcyclohexane (C[Si](C)(C)C1CCCCC1), C[Si](C)(C)[C]1CCCCC1 + [H], 395
methoxy: methoxycyclohexane (COC1CCCCC1), CO[C]1CCCCC1 + [H], 398
acetamido: acetamidocyclohexane (CC(=O)NC1CCCCC1), CC(=O)N[C]1CCCCC1 + [H], 399
chloromethyl: chloromethylcyclohexane (ClCC1CCCCC1), ClC[C]1CCCCC1 + [H], 399
oxiranyl: oxiranylcyclohexane (C1CCC(C2CO2)CC1), C1CC[C](C2CO2)CC1 + [H], 400
methyl: methylcyclohexane (CC1CCCCC1), C[C]1CCCCC1 + [H], 407
methylsulfonyl: methylsulfonylcyclohexane (CS(=O)(=O)C1CCCCC1), CS(=O)(=O)[C]1CCCCC1 + [H], 407
benzyl: benzylcyclohexane (c1ccc(CC2CCCCC2)cc1), c1ccc(C[C]2CCCCC2)cc1 + [H], 408
fluoro: fluorocyclohexane (FC1CCCCC1), F[C]1CCCCC1 + [H], 411

4-methoxyphenyl: COc1ccc(C=C=CCC(C)=O)cc1, COc1ccc([C]=C=CCC(C)=O)cc1 + [H], 358
2-furyl: CC(=O)CC=C=Cc1ccco1, CC(=O)CC=C=[C]c1ccco1 + [H], 361
allyl: C=CCC=C=CCC(C)=O, C=CC[C]=C=CCC(C)=O + [H], 365
4-pyridyl: CC(=O)CC=C=Cc1ccncc1, CC(=O)CC=C=[C]c1ccncc1 + [H], 368
H: C=C=CCC(C)=O, [CH]=C=CCC(C)=O + [H], 376
difluoromethyl: CC(=O)CC=C=CC(F)F, CC(=O)CC=C=[C]C(F)F + [H], 391